Calculated positions (Å) and forces (eV/Å, ±0.009), distorted molecules. Atoms in the order of the SMILES, hydrogens last

CC(C)[C@H]1C(=O)NC(=O)[C@@H]1[C@H]1CO1

Energy above the relaxed shape: 6.316 eV

atom x y z Fx Fy Fz
C1 1.526 1.398 1.188 -6.109 6.403 -0.979
C2 0.475 1.552 -0.025 0.803 -1.538 -1.986
C3 1.215 1.613 -1.560 -3.348 -9.355 2.679
C4 -0.660 0.299 -0.031 4.637 4.707 8.918
C5 -1.590 0.563 -0.928 -4.972 1.907 -6.468
O6 -2.194 1.573 -1.265 0.456 -1.184 0.747
N7 -1.679 -0.639 -1.682 -6.911 5.573 -4.686
C8 -0.863 -1.522 -1.437 5.643 -8.969 1.397
O9 -0.708 -2.716 -1.871 -0.661 3.622 0.458
C10 -0.107 -0.990 -0.273 2.313 -4.181 2.594
C11 -0.404 -2.031 0.938 4.049 1.437 -5.339
C12 -0.392 -1.659 2.264 11.102 5.333 9.661
O13 -1.447 -1.734 1.697 -13.814 -2.080 -3.621
H14 2.190 2.244 1.037 0.151 0.059 0.489
H15 2.009 0.573 1.101 2.911 -5.491 0.024
H16 0.817 1.558 2.075 1.744 -0.548 -0.772
H17 -0.053 2.512 -0.004 -0.091 -0.416 0.442
H18 1.814 2.346 -1.549 4.308 5.622 -0.291
H19 1.947 0.535 -1.695 -2.152 3.156 0.331
H20 0.456 1.586 -2.338 0.195 0.289 0.006
H21 -1.271 0.434 1.039 1.738 -0.550 -2.258
H22 -2.230 -0.605 -2.543 -0.088 -0.303 0.581
H23 1.000 -1.010 -0.450 -1.014 0.022 0.076
H24 -0.096 -3.023 0.752 -0.493 -1.148 -0.625
H25 -0.165 -0.564 2.667 0.246 -1.690 -1.110
H26 -0.020 -2.295 3.077 -0.643 -0.676 -0.267

C=C(CO/C=C/CCl)SC

Energy above the relaxed shape: 1.291 eV

atom x y z Fx Fy Fz
C1 -1.684 1.079 1.261 -2.532 -0.818 2.887
C2 -0.463 0.602 1.302 2.050 2.773 -4.365
C3 0.578 1.166 0.154 -2.034 0.625 3.468
O4 1.335 0.225 -0.456 1.209 -0.433 0.053
C5 0.714 -0.573 -1.317 -4.053 0.700 -0.849
C6 -0.624 -0.523 -1.718 4.020 -1.625 0.115
C7 -1.105 -1.484 -2.721 1.548 0.864 -1.064
Cl8 -1.603 -0.634 -4.240 -0.063 0.387 -0.364
S9 0.065 -0.587 2.286 -0.493 -3.567 2.264
C10 1.683 -0.147 2.718 3.487 2.337 -1.940
H11 -2.396 0.737 2.094 0.970 0.643 -1.348
H12 -2.074 1.807 0.598 -0.011 0.356 -0.829
H13 -0.006 1.759 -0.506 -0.563 0.343 -0.886
H14 1.180 1.860 0.734 0.648 -0.163 -0.305
H15 1.365 -1.279 -1.712 0.994 -1.164 -0.697
H16 -1.319 0.129 -1.352 -1.407 1.682 1.052
H17 -0.293 -2.120 -3.071 -0.347 -0.387 0.343
H18 -2.001 -1.962 -2.485 -0.985 -1.128 0.727
H19 1.761 0.866 3.177 -0.282 -0.648 -0.241
H20 2.255 -0.795 3.360 -0.678 -0.754 0.418
H21 2.391 -0.099 1.773 -1.477 -0.025 1.564

CCc1cccnc1COC

Energy above the relaxed shape: 2.565 eV

atom x y z Fx Fy Fz
C1 -1.830 1.880 -1.121 3.751 -0.900 -1.707
C2 -1.268 1.321 0.145 4.681 1.134 -0.568
C3 -0.828 -0.119 0.002 1.640 1.082 0.912
C4 -1.655 -1.145 0.290 -3.520 1.195 0.086
C5 -1.270 -2.440 0.093 -5.762 -3.440 2.136
C6 -0.047 -2.764 -0.258 2.487 0.468 -0.931
N7 0.787 -1.762 -0.530 3.004 0.215 0.313
C8 0.530 -0.489 -0.292 -5.591 -2.282 -0.059
C9 1.401 0.549 -0.561 7.687 1.222 -0.986
O10 1.939 1.286 0.635 -1.489 -1.939 -2.106
C11 2.623 0.342 1.394 4.002 1.226 1.590
H12 -2.648 1.326 -1.369 -2.288 -1.553 -1.057
H13 -2.111 2.865 -1.085 -0.554 2.408 0.426
H14 -1.050 1.802 -1.989 -1.407 0.013 1.447
H15 -0.346 1.978 0.528 -1.792 -1.442 -0.978
H16 -1.920 1.419 0.912 -2.371 0.049 2.346
H17 -2.740 -0.872 0.574 1.808 -0.753 -0.402
H18 -2.118 -3.269 0.326 2.273 1.828 -0.574
H19 0.389 -3.745 -0.325 -0.318 -0.279 -0.245
H20 2.386 0.033 -1.105 -2.177 1.239 1.348
H21 1.107 1.275 -1.262 -0.869 1.010 -0.508
H22 3.618 -0.100 0.849 -2.386 1.006 1.033
H23 2.096 -0.480 1.855 -0.705 -0.279 -0.430
H24 2.975 0.996 2.273 -0.103 -1.228 -1.087